# Geometry and vibrations (calculated, gas phase, Å, at the energy minimum)

## CS[C@H]1CCCC[C@H]1O, C7H14OS

23
CS[C@H]1CCCC[C@H]1O
C 1.2045 2.0987 -2.0666
S 1.4396 0.9512 -0.6977
C -0.3116 0.6747 -0.2554
C -0.8955 -0.5591 -0.9414
C -0.2673 -1.8472 -0.4206
C -0.3893 -1.9432 1.0969
C 0.2138 -0.7162 1.7764
C -0.4404 0.5587 1.2643
O 0.0344 1.7154 1.9228
H 2.1901 2.3380 -2.4579
H 0.7227 3.0118 -1.7249
H 0.6148 1.6382 -2.8561
H -0.8383 1.5770 -0.5706
H -0.7677 -0.4763 -2.0219
H -1.9729 -0.5758 -0.7459
H -0.7416 -2.7067 -0.8953
H 0.7881 -1.8670 -0.7017
H 0.0963 -2.8495 1.4592
H -1.4462 -2.0201 1.3705
H 0.0896 -0.7611 2.8581
H 1.2893 -0.6690 1.5773
H -1.5100 0.5142 1.4898
H 0.8975 1.9133 1.5405

Vibrational wavenumbers, cm⁻¹: 39, 119, 162, 188, 213, 226, 284, 352, 373, 419, 425, 481, 556, 579, 709, 745, 802, 851, 867, 921, 933, 976, 978, 1008, 1046, 1080, 1100, 1105, 1112, 1154, 1220, 1245, 1262, 1292, 1314, 1323, 1346, 1357, 1371, 1384, 1389, 1402, 1440, 1478, 1484, 1491, 1493, 1496, 1508, 3014, 3018, 3022, 3036, 3039, 3045, 3061, 3073, 3082, 3089, 3094, 3134, 3148, 3747
Zero-point energy: 536.5 kJ/mol
Entropy at 298.15 K (vibrations below 60 cm^-1 counted as 60): 402.8 J/(mol K)
Rotational constants (GHz): 1.905, 1.163, 0.879

## CS[C@H]1CCCC[C@@H]1OC(C)=O, C9H16O2S

28
CS[C@H]1CCCC[C@@H]1OC(C)=O
C 1.4370 2.1767 1.1347
S 0.7297 0.7887 2.0415
C -0.5527 0.1954 0.9062
C -1.6134 1.2461 0.5869
C -2.7327 0.6589 -0.2680
C -2.1729 0.0534 -1.5491
C -1.1137 -0.9964 -1.2325
C -0.0016 -0.4060 -0.3831
O 0.9033 -1.4690 -0.0530
C 2.2205 -1.2268 -0.1980
C 3.0297 -2.3424 0.3883
O 2.6778 -0.2426 -0.7215
H 2.2330 2.5610 1.7687
H 1.8709 1.8479 0.1934
H 0.7080 2.9674 0.9765
H -1.0158 -0.6171 1.4748
H -2.0025 1.6533 1.5199
H -1.1485 2.0729 0.0435
H -3.2532 -0.1165 0.3010
H -3.4670 1.4313 -0.4994
H -1.7280 0.8455 -2.1583
H -2.9703 -0.3925 -2.1437
H -0.6820 -1.4061 -2.1460
H -1.5649 -1.8268 -0.6830
H 0.5421 0.3512 -0.9483
H 4.0284 -2.3284 -0.0338
H 3.0914 -2.1788 1.4637
H 2.5473 -3.3005 0.2186

Vibrational wavenumbers, cm⁻¹: 65, 73, 79, 95, 120, 134, 190, 209, 229, 238, 287, 326, 369, 392, 441, 463, 492, 549, 595, 655, 719, 768, 820, 861, 879, 920, 923, 966, 984, 991, 996, 1030, 1065, 1068, 1073, 1089, 1120, 1148, 1164, 1236, 1250, 1276, 1286, 1306, 1314, 1347, 1358, 1370, 1378, 1387, 1391, 1400, 1412, 1482, 1482, 1488, 1491, 1493, 1495, 1499, 1510, 1792, 3023, 3027, 3030, 3034, 3038, 3049, 3064, 3082, 3083, 3086, 3094, 3099, 3141, 3143, 3147, 3179
Zero-point energy: 636.1 kJ/mol
Entropy at 298.15 K (vibrations below 60 cm^-1 counted as 60): 476.0 J/(mol K)
Rotational constants (GHz): 1.086, 0.665, 0.488

## CS[C@H]1CCCC[C@H]1S, C7H14S2

23
CS[C@H]1CCCC[C@H]1S
C 1.0238 -1.9619 -2.3799
S -0.6202 -1.4651 -1.8382
C -0.2051 -0.0949 -0.7295
C -1.5070 0.5218 -0.2284
C -1.2248 1.7493 0.6335
C -0.2977 1.4071 1.7940
C 0.9943 0.7728 1.2904
C 0.7451 -0.4610 0.4167
S 0.1399 -1.8090 1.4843
H 1.5713 -1.1083 -2.7750
H 0.8830 -2.6880 -3.1765
H 1.5884 -2.4275 -1.5749
H 0.3221 0.6502 -1.3368
H -2.1292 0.7874 -1.0839
H -2.0517 -0.2225 0.3559
H -0.7624 2.5247 0.0153
H -2.1638 2.1592 1.0068
H -0.8039 0.7155 2.4694
H -0.0630 2.3034 2.3688
H 1.5414 1.5006 0.6836
H 1.6444 0.5025 2.1239
H 1.6975 -0.7833 -0.0028
H -0.3224 -2.5730 0.4835

Vibrational wavenumbers, cm⁻¹: 51, 118, 149, 178, 191, 220, 256, 280, 310, 349, 362, 460, 504, 549, 705, 738, 767, 831, 844, 868, 908, 918, 942, 973, 985, 1021, 1058, 1077, 1105, 1111, 1167, 1217, 1229, 1246, 1302, 1309, 1337, 1340, 1358, 1370, 1388, 1396, 1397, 1476, 1486, 1489, 1493, 1494, 1506, 2665, 2999, 3020, 3022, 3041, 3044, 3046, 3070, 3078, 3080, 3092, 3096, 3128, 3145
Zero-point energy: 522.5 kJ/mol
Entropy at 298.15 K (vibrations below 60 cm^-1 counted as 60): 416.5 J/(mol K)
Rotational constants (GHz): 1.644, 0.917, 0.734

## CS[C@H]1CCCC[C@H]1[N+](=O)[O-], C7H13NO2S

24
CS[C@H]1CCCC[C@H]1[N+](=O)[O-]
C -0.7394 -2.4453 -1.7362
S 0.4223 -1.0769 -1.5458
C 0.3442 -0.7786 0.2457
C 1.6613 -0.1477 0.7038
C 1.8363 1.2664 0.1584
C 0.6618 2.1513 0.5625
C -0.6682 1.5490 0.1124
C -0.7952 0.1518 0.6787
N -2.1060 -0.4901 0.3167
O -2.3885 -1.5155 0.9222
O -2.7860 0.0119 -0.5620
H -0.5196 -3.2327 -1.0189
H -1.7726 -2.1256 -1.6401
H -0.5805 -2.8280 -2.7416
H 0.2064 -1.7478 0.7251
H 1.6578 -0.1127 1.7976
H 2.4861 -0.7897 0.3979
H 2.7717 1.6879 0.5265
H 1.9102 1.2308 -0.9312
H 0.7710 3.1485 0.1373
H 0.6581 2.2693 1.6504
H -1.5068 2.1588 0.4454
H -0.7119 1.4951 -0.9745
H -0.8127 0.1700 1.7698

Vibrational wavenumbers, cm⁻¹: 66, 77, 99, 146, 162, 190, 232, 258, 278, 330, 372, 431, 482, 517, 553, 687, 716, 742, 773, 814, 858, 877, 929, 940, 941, 979, 997, 1040, 1051, 1087, 1104, 1125, 1158, 1231, 1242, 1276, 1305, 1320, 1331, 1341, 1366, 1372, 1387, 1390, 1400, 1411, 1474, 1486, 1494, 1496, 1497, 1509, 1604, 3022, 3023, 3040, 3053, 3067, 3070, 3079, 3090, 3093, 3100, 3122, 3145, 3156
Zero-point energy: 532.3 kJ/mol
Entropy at 298.15 K (vibrations below 60 cm^-1 counted as 60): 435.6 J/(mol K)
Rotational constants (GHz): 1.277, 0.905, 0.665